**Enthalpies of isomers (computed, gas phase, 298.15 K)**

C12H14O2 (±0.2 kcal/mol):

{"isomer": "O=C(O)[C@@H]1CC[C@H]1Cc1ccccc1", "delta_h_relative_to_the_lowest_isomer_listed_kcal_per_mol": 0.0}
{"isomer": "O=C(O)[C@@H]1CC[C@@H]1Cc1ccccc1", "delta_h_relative_to_the_lowest_isomer_listed_kcal_per_mol": 1.0}

C8H13NOS (±0.2 kcal/mol):

{"isomer": "CS/C=N/C(=O)CC1CCC1", "delta_h_relative_to_the_lowest_isomer_listed_kcal_per_mol": 0.0}
{"isomer": "CS/C=N\\C(=O)CC1CCC1", "delta_h_relative_to_the_lowest_isomer_listed_kcal_per_mol": 3.3}

C8H6N2O6 (±0.7 kcal/mol):

{"isomer": "O=C(OC[N+](=O)[O-])c1cccc([N+](=O)[O-])c1", "delta_h_relative_to_the_lowest_isomer_listed_kcal_per_mol": 0.0}
{"isomer": "CC(=O)Oc1cc([N+](=O)[O-])ccc1[N+](=O)[O-]", "delta_h_relative_to_the_lowest_isomer_listed_kcal_per_mol": 4.2}